**Reaction thermochemistry (calculated, gas phase, 298.15 K, ±0.7 kcal/mol)**

reaction                                               type                                heat of reaction (kcal/mol)  Gibbs energy of reaction (kcal/mol)
CC(=O)OCN=CCC(=O)O + ClCl = O=C(O)CC=NCOC(=O)CCl + Cl  chlorination of a saturated carbon  -22.3                        -21.3